Isomers (calculated, isolated molecules, 298.15 K):

**C6H10O2S (±0.19 kcal/mol)**

| isomer | enthalpy above the lowest of these (kcal/mol) |
| --- | --- |
| C=CCO/C=C/[S@](C)=O | 0.0 |
| C=CCO/C=C\[S@](C)=O | 2.5 |

**C6H4N2O3 (±0.2 kcal/mol)**

| isomer | enthalpy above the lowest of these (kcal/mol) |
| --- | --- |
| C=C/C=C(/C(=O)C#N)[N+](=O)[O-] | 0.0 |
| C=C/C=C(\C(=O)C#N)[N+](=O)[O-] | 0.7 |

**C14H13NO2 (±0.7 kcal/mol)**

| isomer | enthalpy above the lowest of these (kcal/mol) |
| --- | --- |
| COC(=O)c1cccc(-c2ccccc2)c1N | 0.0 |
| NC(=O)COc1cccc(-c2ccccc2)c1 | 7.4 |
| CC(=O)OCc1cccc(-c2ccncc2)c1 | 8.5 |
| CC(=O)Oc1ccc(Cc2ccccc2)nc1 | 11.8 |
| NC(=O)c1cc(C2CC2)c(-c2ccccc2)o1 | 29.5 |
| N#Cc1ccc(COC(=O)/C=C/C2CC2)cc1 | 45.6 |
| CC#C[C@H](Cc1ccc(C#N)cc1)OC(C)=O | 48.1 |
| C#CCCC(=O)C[C@H](O)c1ccc(C#N)cc1 | 60.6 |

**C12H16N4O3S2 (±0.3 kcal/mol)**

| isomer | enthalpy above the lowest of these (kcal/mol) |
| --- | --- |
| O=[N+]([O-])[C@H](c1cnc2c(n1)CCOC2)[C@@H]1CCN[C@H](S)S1 | 0.0 |
| O=[N+]([O-])[C@H](c1cnc2c(n1)CCOC2)[C@@H]1CCN[C@@H](S)S1 | 0.5 |
| O=[N+]([O-])[C@H](c1cnc2c(n1)CCOC2)[C@H]1CCN[C@H](S)S1 | 1.1 |
| O=[N+]([O-])[C@H](c1cnc2c(n1)CCOC2)[C@H]1CCN[C@@H](S)S1 | 1.4 |